# Computed geometry (isolated molecules, Å, at the energy minimum)

49
C17H26N2O4
H -1.794 -3.149 -2.570
H 0.992 -2.813 -2.506
H -0.969 -1.596 -2.717
C 2.556 2.261 -2.318
C -1.942 2.071 -0.265
N 4.028 -3.042 0.219
C 0.574 2.011 -1.075
C -1.869 0.202 2.875
H -4.487 0.610 2.384
H -0.830 -3.428 -0.282
H 3.045 1.325 -2.040
H 0.587 0.847 0.705
C 0.850 0.732 -0.347
H -2.304 1.198 -0.819
C 1.476 -2.055 0.001
H -3.737 2.204 2.560
H -0.136 1.391 2.954
C 3.276 -2.879 1.309
H 0.443 3.205 0.801
C -2.474 0.743 1.616
H 2.864 2.529 -3.325
H -1.040 3.152 -1.910
H 0.832 4.184 -0.701
O 0.072 -0.308 -0.924
H -2.745 2.814 -0.231
C -0.945 -2.446 -0.746
H 3.730 -3.150 2.253
H -0.364 0.182 4.340
C -0.763 2.662 -0.986
C 0.416 3.283 -0.276
H 1.915 0.485 -0.416
H -2.453 -0.570 3.364
O 1.149 2.133 -2.344
C -0.912 -2.588 -2.263
C -0.724 0.611 3.416
C -3.846 1.345 1.899
O -1.585 1.684 1.050
C 0.078 -1.481 -0.143
H -4.335 1.663 0.980
H -0.249 -1.233 0.877
O 0.199 -3.309 -2.750
N 2.220 -2.215 -1.100
H -1.934 -2.068 -0.473
H -2.597 -0.090 0.907
C 3.449 -2.700 -0.931
H 4.040 -2.832 -1.828
H 1.394 -2.237 2.147
H 2.867 3.046 -1.623
C 1.983 -2.381 1.252
SMILES: C=C[C@@H](C)OC[C@H]1C[C@]1(CO[C@@H](CCO)c1ccncn1)OC

52
C18H28N2O3S
H 3.763 2.990 0.479
S -0.156 -3.661 -0.837
C 0.811 1.096 -2.781
H -1.303 -0.545 1.576
C -1.005 -2.416 -1.922
H -0.830 -1.802 -3.830
N -0.417 -2.504 -3.225
H 2.904 4.494 0.785
O -3.919 -0.029 1.931
O -0.282 -6.217 -1.428
O -2.366 -2.707 -2.078
H -1.478 -2.281 1.357
C 2.868 3.099 2.443
H -3.070 -3.130 -0.188
H -3.970 -2.017 1.645
H -1.244 -0.358 -2.031
H -2.822 -0.193 -0.395
C -1.974 -1.320 1.195
C 1.563 1.303 0.547
H -4.058 -2.037 -1.179
H 2.023 3.613 2.911
H 3.649 1.097 2.342
H 1.133 -0.882 -1.264
C -0.604 -5.111 -1.766
C 0.368 0.871 -0.297
C 1.499 2.901 -1.208
C 0.311 -0.622 -0.592
H -3.412 0.611 2.434
C 1.527 0.983 2.030
H 1.500 -0.095 2.204
H 0.748 3.255 0.768
C -2.246 -1.112 -0.292
C 1.637 2.806 0.305
H 0.488 -1.173 0.333
H 1.195 3.882 -1.567
C 0.449 1.808 -1.557
C -1.008 -1.049 -1.216
C -3.254 -1.284 2.015
H -1.194 -4.876 -2.660
H 2.468 0.853 0.114
C 2.869 3.415 0.946
N 1.106 0.512 -3.735
H -0.541 1.159 0.242
C 2.751 1.598 2.713
H 2.454 2.655 -1.676
H 2.711 1.417 3.788
C -3.042 -2.293 -0.891
H -0.524 2.265 -1.738
H 0.613 1.405 2.463
H -3.039 -1.535 3.056
H 0.577 -2.327 -3.181
H 3.772 3.490 2.911
SMILES: N#C[C@@H]1C[C@@H]2CCCC[C@H]2[C@@H]1C[C@@H]1[C@H](CCO)CO[C@]1(N)SC=O

52
C18H28N2O3S
H -1.066 -0.771 -4.615
H -1.829 -2.803 2.272
H -0.728 1.037 0.101
C 0.265 0.582 0.106
S 2.426 2.445 1.954
H 2.454 0.204 -2.534
C -1.926 -0.904 -1.958
H 0.529 -1.344 -2.778
H -0.632 -3.926 2.930
O 3.368 4.454 3.352
C 2.494 3.635 3.259
C -0.086 0.143 3.836
H 2.065 1.388 -4.706
C -0.944 -2.854 -0.744
C -0.080 1.148 -4.724
C -0.224 -0.507 2.445
H -1.038 0.538 4.186
H 0.954 1.315 -0.323
H -0.363 3.186 2.906
H 1.678 3.534 3.991
H -1.256 -0.385 2.112
H -2.136 -1.742 -2.623
H 0.315 -0.536 4.582
H 1.042 -2.136 3.047
C 0.698 0.344 1.550
H 1.345 1.556 -2.351
H -2.005 -3.044 4.580
C 1.321 0.692 -4.318
H -0.249 2.161 -4.347
H -2.157 0.597 -4.437
H 1.693 -0.114 1.550
O -1.310 -2.470 4.255
O 0.863 1.220 3.699
C 0.266 -0.668 -0.783
H -1.165 1.097 -2.223
H 0.400 -2.321 1.429
C 0.381 -0.372 -2.284
C 0.147 -1.989 2.436
C -1.017 0.104 -2.663
C 1.459 0.566 -2.799
H -1.630 -1.161 0.205
H 1.072 -1.331 -0.464
N -0.346 2.476 2.185
C 0.818 1.636 2.367
H 1.528 -0.280 -4.775
H -0.323 2.945 1.290
C -1.111 -1.402 -0.721
N -0.797 -4.002 -0.760
H -0.153 1.202 -5.811
H -2.880 -0.480 -1.654
C -0.963 -2.885 2.937
C -1.166 0.224 -4.170
SMILES: N#C[C@@H]1C[C@@H]2CCCC[C@H]2[C@H]1C[C@@H]1[C@@H](CCO)CO[C@@]1(N)SC=O

52
C18H28N2O3S
H 1.691 -3.178 -3.787
C -1.505 -2.187 -2.851
H 1.455 0.236 1.222
H -1.284 2.185 0.283
C -2.037 1.846 2.279
H -0.264 -3.899 -2.458
C 0.218 -0.641 -1.928
C 0.912 -2.457 -3.533
N 0.290 -0.312 3.410
H -0.727 -3.731 -4.141
H 1.462 -2.323 -1.474
C 1.308 -1.638 -2.319
O -1.645 0.888 3.268
N 3.541 2.484 -1.418
H -2.429 -2.724 -2.634
C 0.882 0.246 -0.847
H -2.993 1.551 1.837
H -1.007 -1.983 -0.762
H -1.718 -1.520 -3.692
C -2.141 -2.138 4.239
H -0.740 4.425 2.320
C -0.908 -0.124 2.656
S -1.982 -1.681 2.549
C 0.649 -0.169 0.608
C 2.527 -0.739 -2.444
C -0.676 0.302 1.188
C 0.038 4.133 1.608
H 0.799 -1.788 -4.393
O -0.365 4.452 0.280
C -1.103 -1.339 -1.642
H 2.441 -0.125 -3.342
H 3.477 -1.270 -2.484
H 0.953 4.666 1.872
H -2.161 2.796 2.792
H -1.892 -0.615 -1.429
C 0.293 2.642 1.666
H 0.791 -1.130 3.089
C 2.409 0.136 -1.182
C 3.050 1.442 -1.312
H -0.365 5.405 0.181
H 2.906 -0.380 -0.358
H -2.772 -3.034 4.339
H 0.600 2.361 2.675
H -1.494 -0.120 0.602
C -0.923 1.821 1.244
H 0.716 -1.260 0.689
C -0.412 -3.170 -3.261
H 0.561 1.281 -0.967
H 0.062 -0.002 -2.806
H 0.031 -0.464 4.378
H 1.132 2.431 1.000
O -1.651 -1.585 5.192
SMILES: N#C[C@@H]1C[C@@H]2CCCC[C@H]2[C@H]1C[C@@H]1[C@H](CCO)CO[C@@]1(N)SC=O

25
C7H15NO2
O -0.910 1.508 -1.073
C 1.723 0.748 0.008
H 1.270 2.540 1.141
C 0.172 -1.688 -1.005
H 0.700 -2.403 2.205
C 1.003 2.079 0.191
H 1.243 -0.308 1.835
H -0.902 -1.474 -0.966
H -2.888 1.929 -0.632
H 0.309 -2.710 -1.353
H -2.466 0.203 -0.639
H 0.623 -1.017 -1.730
H 0.306 -3.495 0.875
H -1.111 2.304 0.798
N 0.807 -1.557 0.297
H -0.874 -2.276 1.392
H 1.175 2.789 -0.612
C 0.194 -2.477 1.243
H 1.740 0.468 -1.042
O -0.441 0.407 0.928
H -2.558 1.103 -2.171
C 0.867 -0.226 0.813
H 2.746 0.753 0.375
C -0.446 1.636 0.245
C -2.281 1.163 -1.123
SMILES: CO[C@@H]1CC[C@H](N(C)C)O1

29
C12H14O2S
H -2.024 0.578 -0.045
H 3.577 -1.342 -1.856
H 0.288 0.868 1.902
C -0.090 1.022 -0.767
H 3.784 0.203 -0.988
H -0.390 0.717 -1.768
O 1.170 -0.698 -2.432
C -0.590 3.150 0.427
H 0.314 -4.400 0.926
H 3.148 -1.197 -0.133
C 3.169 -0.687 -1.095
H 0.320 3.074 -1.464
O 1.275 0.587 -0.575
S 0.328 -1.974 1.172
C -0.873 -1.145 0.254
H -2.436 -1.726 -1.104
C 1.771 -0.297 -1.471
H -2.242 2.546 1.624
C -1.151 2.444 1.625
H -1.706 -4.231 -0.746
C -1.232 -3.388 -0.268
C -1.627 -2.035 -0.459
C -0.769 0.970 1.643
H -1.343 0.432 2.397
C -0.100 2.514 -0.638
C -1.000 0.348 0.268
H -0.589 4.233 0.439
H -0.803 2.938 2.533
C -0.183 -3.504 0.596
SMILES: CC(=O)O[C@@H]1C=CCC[C@@H]1c1cccs1